Bond strengths (computed, gas phase, 298.15 K, some bonds left out, machine-learned potential, ±0.5 kcal/mol):

**CNC1CCCOC1**

| bond | radicals formed | bond dissociation enthalpy (kcal/mol) |
| --- | --- | --- |
| C-N | [CH3] (methyl radical) + [NH]C1CCCOC1 | 81.4 |
| C-N | C[NH] + [CH]1CCCOC1 | 83.7 |
| C-H | [CH2]NC1CCCOC1 + [H] (hydrogen atom) | 91.9 |
| N-H | C[N]C1CCCOC1 + [H] (hydrogen atom) | 94.4 |
| C-H | CN[C]1CCCOC1 + [H] (hydrogen atom) | 92.6 |
| C-H | CNC1[CH]CCOC1 + [H] (hydrogen atom) | 99.9 |
| C-H | CNC1C[CH]COC1 + [H] (hydrogen atom) | 100.0 |
| C-H | CNC1CC[CH]OC1 + [H] (hydrogen atom) | 96.2 |
| C-H | CNC1[CH]OCCC1 + [H] (hydrogen atom) | 96.5 |

**CCC(N)C(=O)NCC#N**

| bond | radicals formed | bond dissociation enthalpy (kcal/mol) |
| --- | --- | --- |
| C-C | [CH3] (methyl radical) + [CH2]C(N)C(=O)NCC#N | 90.2 |
| C-C | [CH2]C (ethyl radical) + N#CCNC(=O)[CH]N | 76.9 |
| C-N | CC[CH]C(=O)NCC#N + [NH2] (amino radical) | 83.2 |
| C-C | CC[CH]N + N#CCN[C]=O | 85.3 |
| C-N | CCC(N)[C]=O + N#CC[NH] | 98.4 |
| C-N | CCC(N)C([NH])=O + [CH2]C#N | 87.6 |
| C-C | [CH2]NC(=O)C(N)CC + [C]#N | 110.2 |
| C-H | [CH2]CC(N)C(=O)NCC#N + [H] (hydrogen atom) | 100.9 |
| C-H | C[CH]C(N)C(=O)NCC#N + [H] (hydrogen atom) | 98.4 |
| C-H | CC[C](N)C(=O)NCC#N + [H] (hydrogen atom) | 82.7 |
| N-H | CCC([NH])C(=O)NCC#N + [H] (hydrogen atom) | 100.7 |
| N-H | CCC(N)C(=O)[N]CC#N + [H] (hydrogen atom) | 110.9 |
| C-H | CCC(N)C(=O)N[CH]C#N + [H] (hydrogen atom) | 84.3 |

**CCCOC(=O)C(N)N**

| bond | radicals formed | bond dissociation enthalpy (kcal/mol) |
| --- | --- | --- |
| C-C | [CH3] (methyl radical) + [CH2]COC(=O)C(N)N | 90.9 |
| C-C | [CH2]C (ethyl radical) + [CH2]OC(=O)C(N)N | 89.4 |
| C-O | CCC[O] + NC(N)[C]=O | 99.2 |
| C-C | CCCO[C]=O + N[CH]N | 84.8 |
| C-N | CCCOC(=O)[CH]N + [NH2] (amino radical) | 69.4 |
| C-H | [CH2]CCOC(=O)C(N)N + [H] (hydrogen atom) | 101.7 |
| C-H | C[CH]COC(=O)C(N)N + [H] (hydrogen atom) | 99.1 |
| C-H | CC[CH]OC(=O)C(N)N + [H] (hydrogen atom) | 98.6 |
| C-H | CCCOC(=O)[C](N)N + [H] (hydrogen atom) | 75.2 |
| N-H | CCCOC(=O)C([NH])N + [H] (hydrogen atom) | 101.5 |